**Electron affinities of radicals (calculated, isolated molecules, 298.15 K, ±0.5 kcal/mol)**

radical,anion,electron affinity (kcal/mol)
[C]#CC1CCN(C(=O)O)CC1,[C-]#CC1CCN(C(=O)O)CC1,74.9
C#CC1CCN(C([O])=O)CC1,C#CC1CCN(C(=O)[O-])CC1,79.2
CC(C)C(Cl)[N]C(=O)c1ccccc1,CC(C)C(Cl)[N-]C(=O)c1ccccc1,80.1